# Geometry and vibrations of C[C@H](CS)[C@@]1(Cl)SCC[C@@]1(CO)OCB(O)O, C9H18BClO4S2 (computed, isolated molecules, Å, at the energy minimum)

Vibrational wavenumbers, cm⁻¹: 26, 38, 58, 72, 85, 106, 110, 140, 165, 179, 184, 198, 214, 223, 241, 249, 265, 280, 296, 321, 336, 345, 401, 421, 444, 452, 467, 484, 516, 522, 580, 607, 655, 677, 723, 739, 778, 792, 799, 822, 871, 901, 917, 928, 951, 952, 998, 1007, 1028, 1048, 1065, 1086, 1099, 1108, 1125, 1131, 1168, 1173, 1206, 1236, 1252, 1252, 1263, 1285, 1300, 1310, 1345, 1353, 1367, 1384, 1407, 1411, 1429, 1472, 1473, 1479, 1494, 1506, 1510, 1516, 1527, 2700, 2996, 3041, 3048, 3056, 3072, 3076, 3079, 3085, 3122, 3125, 3126, 3137, 3141, 3166, 3818, 3831, 3902
Zero-point energy: 175.6 kcal/mol
Entropy at 298.15 K (vibrations below 60 cm^-1 counted as 60): 601.6 J/(mol K)
Rotational constants (GHz): 0.364, 0.299, 0.228

35
C[C@H](CS)[C@@]1(Cl)SCC[C@@]1(CO)OCB(O)O
H 1.787 2.822 0.722
O -1.293 -2.502 3.374
H 0.989 -2.587 -1.250
Cl 1.272 1.632 -2.222
H 0.211 -2.639 0.917
H 2.465 -1.958 0.545
C 0.822 0.787 -0.668
C 0.180 -0.592 -1.026
H 1.678 -1.368 -2.302
C -1.392 2.096 -0.427
B -1.402 -1.802 2.213
H -0.437 -2.907 3.504
H 0.334 3.077 2.836
O -1.295 -1.871 -2.447
C -0.197 -1.659 1.187
H -1.858 2.869 0.181
H 0.715 3.702 -0.349
O -0.700 -0.992 0.026
H 3.456 -1.429 -0.817
H -1.276 2.478 -1.441
H -1.525 0.163 -2.136
H -2.541 -0.736 1.121
C -0.743 -0.585 -2.255
O -2.587 -1.202 1.961
S 2.343 0.408 0.256
S 0.041 3.969 1.883
H 0.612 -1.080 1.645
C 2.496 -1.305 -0.323
H -1.747 -2.099 -1.630
H -2.061 1.240 -0.448
H -0.177 -0.352 -3.149
C 1.339 -1.557 -1.285
C -0.041 1.744 0.181
H -0.208 1.211 1.120
C 0.740 3.024 0.504